Effects of one substituent, calculated (isolated molecules, 298.15 K, from a machine-learned potential, ±0.5 kcal/mol)

Bond dissociation enthalpy:

substituent     molecule                          product                                 bond dissociation enthalpy (kcal/mol)
tert-butyl      CN(C)CC(=O)Nc1cccc(C(C)(C)C)c1    CN(C)C[C]=O + CC(C)(C)c1cccc([NH])c1    85.8
methoxy         COc1cccc(NC(=O)CN(C)C)c1          COc1cccc([NH])c1 + CN(C)C[C]=O          85.8
hydroxy         CN(C)CC(=O)Nc1cccc(O)c1           CN(C)C[C]=O + [NH]c1cccc(O)c1           86.3
chloro          CN(C)CC(=O)Nc1cccc(Cl)c1          CN(C)C[C]=O + [NH]c1cccc(Cl)c1          86.3
fluoro          CN(C)CC(=O)Nc1cccc(F)c1           CN(C)C[C]=O + [NH]c1cccc(F)c1           86.4
acetamido       CC(=O)Nc1cccc(NC(=O)CN(C)C)c1     CC(=O)Nc1cccc([NH])c1 + CN(C)C[C]=O     86.7
carbamoyl       CN(C)CC(=O)Nc1cccc(C(N)=O)c1      CN(C)C[C]=O + [NH]c1cccc(C(N)=O)c1      86.8
methylsulfonyl  CN(C)CC(=O)Nc1cccc(S(C)(=O)=O)c1  CN(C)C[C]=O + CS(=O)(=O)c1cccc([NH])c1  87.4

Hydrogenation of the C=C bond with [H][H]:

substituent     molecule                 product                 reaction enthalpy (kcal/mol)
H               C1=C(c2cccs2)C1          c1csc(C2CC2)c1          -48.9
methylsulfonyl  CS(=O)(=O)C1C=C1c1cccs1  CS(=O)(=O)C1CC1c1cccs1  -47.4
tert-butyl      CC(C)(C)C1C=C1c1cccs1    CC(C)(C)C1CC1c1cccs1    -47.3
amino           NC1C=C1c1cccs1           NC1CC1c1cccs1           -47.2
formyl          O=CC1C=C1c1cccs1         O=CC1CC1c1cccs1         -46.3
4-pyridyl       C1=C(c2cccs2)C1c1ccncc1  c1csc(C2CC2c2ccncc2)c1  -45.9

Proton affinity:

substituent     molecule             product                  proton affinity (kcal/mol)
H               NC(=O)C=O            NC(=O)C=[OH+]            178.6
dihydroxyboryl  NC(=O)C(=O)B(O)O     NC(=O)C(=[OH+])B(O)O     189.5
4-pyridyl       NC(=O)C(=O)c1ccncc1  NC(=O)C(=[OH+])c1ccncc1  190.4
vinyl           C=CC(=O)C(N)=O       C=CC(=[OH+])C(N)=O       192.9
methylthio      CSC(=O)C(N)=O        CSC(=[OH+])C(N)=O        195.8
dimethylamino   CN(C)C(=O)C(N)=O     CN(C)C(=[OH+])C(N)=O     208.9